## Computed acidities (isolated molecules, 298.15 K, ±1.8 kJ/mol)

### FCOCS

| ion formed | atom | deprotonation enthalpy (kJ/mol) |
| --- | --- | --- |
| FCOC[S-] | S | 1438 |

### N#CCCOCC1CO1

| ion formed | atom | deprotonation enthalpy (kJ/mol) |
| --- | --- | --- |
| N#C[CH-]COCC1CO1 | C | 1515 |

### N#CCOCC#N

| ion formed | atom | deprotonation enthalpy (kJ/mol) |
| --- | --- | --- |
| N#C[CH-]OCC#N | C | 1512 |

### N#CCOCC(F)(F)F

| ion formed | atom | deprotonation enthalpy (kJ/mol) |
| --- | --- | --- |
| N#C[CH-]OCC(F)(F)F | C | 1521 |

### N#CCOCCO

| ion formed | atom | deprotonation enthalpy (kJ/mol) |
| --- | --- | --- |
| N#CCOCC[O-] | O | 1513 |
| N#C[CH-]OCCO | C | 1542 |

### N#CCOCF

| ion formed | atom | deprotonation enthalpy (kJ/mol) |
| --- | --- | --- |
| N#C[CH-]OCF | C | 1532 |

### N#CCOCN

| ion formed | atom | deprotonation enthalpy (kJ/mol) |
| --- | --- | --- |
| N#C[CH-]OCN | C | 1549 |

### N#CCOC[N+](=O)[O-]

| ion formed | atom | deprotonation enthalpy (kJ/mol) |
| --- | --- | --- |
| N#CCO[CH-][N+](=O)[O-] | C | 1445 |
| N#C[CH-]OC[N+](=O)[O-] | C | 1499 |